Calculated positions (Å), a relaxed molecule. Atoms in no particular order

Positions:
H1 0.731 -0.402 1.188
C2 -0.521 -0.052 -0.505
H3 0.966 -1.567 -0.121
O4 2.226 2.686 -0.573
H5 2.593 2.449 -1.423
O6 0.512 2.248 0.951
C7 -0.704 -1.981 1.141
C8 0.216 -1.006 0.441
H9 -0.105 1.476 -1.971
H10 -0.116 -2.632 1.793
H11 0.970 2.937 1.438
H12 -2.304 -1.814 2.246
C13 -1.271 -0.825 -1.504
H14 -1.219 -2.604 0.404
H15 -1.248 0.511 0.080
O16 -1.637 -1.221 1.897
C17 0.441 0.919 -1.203
B18 1.102 1.982 -0.243
H19 1.202 0.349 -1.742
N20 -1.835 -1.450 -2.297

Bonds of each atom but hydrogen, with their lengths:
C2: C8 1.532, C13 1.469, H15 1.090, C17 1.535
O4: H5 0.956, B18 1.367
O6: H11 0.960, B18 1.358
C7: C8 1.512, H10 1.093, H14 1.094, O16 1.421
C8: H1 1.090, C2 1.532, H3 1.092, C7 1.512
C13: C2 1.469, N20 1.157
O16: C7 1.421, H12 0.958
C17: C2 1.535, H9 1.095, B18 1.577, H19 1.093
B18: O4 1.367, O6 1.358, C17 1.577
N20: C13 1.157

Triple bond: C13#N20

C2 [C@@H]: H15, C8, C17 clockwise seen from C13

SMILES: N#C[C@@H](CCO)CB(O)O

Atoms in the order of the SMILES: N20, C13, C2, C8, C7, O16, C17, B18, O4, O6